Isomers (computed, gas phase, 298.15 K)

C6H7F2NO2 (±0.2 kcal/mol):

isomer	enthalpy above the lowest of these (kcal/mol)
C[C@@H]1C(=O)NC(=O)[C@@H]1C(F)F	2.5
C[C@@H]1C(=O)NC(=O)[C@H]1C(F)F	0.0

C11H14OS (±0.2 kcal/mol):

isomer	enthalpy above the lowest of these (kcal/mol)
Cc1ccc(/C=C\C[S@@](C)=O)cc1	1.4
Cc1ccc(/C=C/C[S@@](C)=O)cc1	0.0

C9H13NO2S (±0.2 kcal/mol):

isomer	enthalpy above the lowest of these (kcal/mol)
C#C[C@@]1(S(N)(=O)=O)C[C@H]2CCC[C@@H]21	23.9
C#C[C@@]1(S(N)(=O)=O)C[C@H]2CCC[C@H]21	0.0
C#C[C@@]1(S(N)(=O)=O)C[C@@H]2CCC[C@H]21	22.0
C#C[C@@]1(S(N)(=O)=O)C[C@@H]2CCC[C@@H]21	2.2

C15H23N5O2 (±0.9 kcal/mol):

isomer	enthalpy above the lowest of these (kcal/mol)
C[C@@H](c1cocn1)[C@@H]1CCCC[C@H](NC(=O)CNNC#N)C1	69.8
O=C(Nc1cnncn1)N[C@@]12CCCCC[C@H]1OCCCC2	46.7
CCO[C@@]1(/N=C/c2cnccn2)CCCC[C@@H]1NC/C=N/O	100.3
O=C(c1nnc[nH]1)[C@@]12CCCCC[C@@H]1CCCCN2/C=N/O	91.3
CC(=O)N[C@@H]1C[C@@H]2CCCC[C@H]2[C@H](NC(=O)n2cncn2)C1	0.0

C6H6ClNO2 (±0.5 kcal/mol):

isomer	enthalpy above the lowest of these (kcal/mol)
OC[C@@H]1Cc2nc(Cl)oc21	30.2
ONc1cccc(Cl)c1O	0.0

C11H15N5O4S (±0.3 kcal/mol):

isomer	enthalpy above the lowest of these (kcal/mol)
C[C@@H](Oc1nc([C@@H](C)c2nnco2)ns1)O[C@H](C)/C=N\O	0.0
C[C@@H](Oc1nc([C@@H](C)c2nnco2)ns1)O[C@@H](C)/C=N/O	5.2
C[C@@H](Oc1nc([C@@H](C)c2nnco2)ns1)O[C@@H](C)/C=N\O	1.4
C[C@@H](Oc1nc([C@@H](C)c2nnco2)ns1)O[C@H](C)/C=N/O	1.3

C10H13BBrN5O2 (±0.3 kcal/mol):

isomer	enthalpy above the lowest of these (kcal/mol)
OB(O)[C@@H]1C[C@@H]2C[C@H](Br)[C@@]2(/N=N/c2cncnn2)C1	20.9
OB(O)[C@@H]1C[C@@H]2C[C@H](Br)[C@]2(/N=N/c2cncnn2)C1	0.0

C7H8O5 (±0.2 kcal/mol):

isomer	enthalpy above the lowest of these (kcal/mol)
O=C(/C=C(\O)C(=O)O)C[C@@H]1CO1	0.0
O=C(/C=C(/O)C(=O)O)C[C@@H]1CO1	0.6